Calculated torsional energies (isolated molecules, the rest relaxed at each angle, atoms numbered as in the SMILES, hydrogens last, ±0.4 kJ/mol)

CC#C/C=C/c1ccccc1:

C4-C5-C6-C7 angle (degrees),torsional energy (kJ/mol)
-165,0.2
-150,1.4
-135,4.6
-120,9.7
-105,14.8
-90,16.9
-75,14.7
-60,9.8
-45,4.7
-30,1.4
-15,0.2
0,0.0
15,0.2
30,1.4
45,4.7
60,9.8
75,14.7
90,16.9
105,14.8
120,9.7
135,4.6
150,1.4
165,0.2
180,0.0

C[S@@](=O)[C@@H]1CC1=O:

C1-S2-C4-C5 angle (degrees),torsional energy (kJ/mol)
-165,7.1
-150,10.1
-135,10.0
-120,6.7
-105,2.5
-90,0.0
-75,1.0
-60,6.5
-45,14.9
-30,21.8
-15,24.7
0,23.5
15,19.8
30,15.6
45,12.1
60,10.2
75,11.4
90,13.7
105,13.5
120,8.9
135,3.3
150,0.5
165,0.7
180,3.2